A molecule relaxed and distorted: calculated positions (Å); atoms in the order of the SMILES, hydrogens last

C=C[C@H](N/C=C/c1cccs1)C(=C)C

Relaxed:
29
positions
C -1.677 1.784 3.112
C -2.182 1.785 1.879
C -1.575 1.112 0.677
N -0.548 0.165 1.084
C 0.103 -0.549 0.090
C 0.604 -1.788 0.225
C 1.382 -2.478 -0.784
C 1.877 -3.757 -0.707
C 2.604 -4.151 -1.864
C 2.655 -3.169 -2.807
S 1.821 -1.758 -2.292
C -0.998 2.162 -0.254
C -1.603 2.431 -1.411
C 0.236 2.874 0.206
H -0.751 1.280 3.348
H -2.181 2.306 3.912
H -3.099 2.324 1.673
H -2.388 0.609 0.136
H -0.832 -0.403 1.868
H 0.236 0.003 -0.834
H 0.447 -2.333 1.150
H 1.720 -4.388 0.155
H 3.067 -5.118 -1.988
H 3.131 -3.191 -3.772
H -1.233 3.204 -2.071
H -2.484 1.886 -1.725
H 0.083 3.315 1.192
H 0.509 3.660 -0.494
H 1.072 2.180 0.298

0.629 eV higher:
29
positions
C -1.681 1.801 3.123
C -2.207 1.822 1.860
C -1.537 1.123 0.702
N -0.543 0.163 1.115
C 0.109 -0.528 0.086
C 0.602 -1.784 0.240
C 1.385 -2.470 -0.780
C 1.900 -3.777 -0.697
C 2.585 -4.128 -1.900
C 2.660 -3.165 -2.797
S 1.822 -1.756 -2.304
C -1.024 2.177 -0.266
C -1.592 2.405 -1.399
C 0.266 2.910 0.221
H -0.727 1.300 3.338
H -2.202 2.311 3.926
H -3.122 2.334 1.664
H -2.392 0.574 0.118
H -0.850 -0.385 1.829
H 0.195 -0.009 -0.871
H 0.409 -2.334 1.148
H 1.725 -4.391 0.184
H 3.054 -5.133 -1.997
H 3.091 -3.201 -3.745
H -1.187 3.186 -2.036
H -2.502 1.885 -1.722
H 0.083 3.304 1.230
H 0.484 3.655 -0.459
H 1.086 2.192 0.312